**Computed effects of one substituent (isolated molecules, 298.15 K, ±0.5 kcal/mol)**

**Bond dissociation enthalpy**

{"substituent": "nitro", "molecule": "O=[N+]([O-])N1CCC(S)C1", "product": "O=[N+]([O-])N1[CH]CC(S)C1 + [H]", "bond_dissociation_enthalpy_kcal_per_mol": 92.5}
{"substituent": "H", "molecule": "SC1CCNC1", "product": "SC1C[CH]NC1 + [H]", "bond_dissociation_enthalpy_kcal_per_mol": 90.7}
{"substituent": "acetamido", "molecule": "CC(=O)NN1CCC(S)C1", "product": "CC(=O)NN1[CH]CC(S)C1 + [H]", "bond_dissociation_enthalpy_kcal_per_mol": 93.7}
{"substituent": "vinyl", "molecule": "C=CN1CCC(S)C1", "product": "C=CN1[CH]CC(S)C1 + [H]", "bond_dissociation_enthalpy_kcal_per_mol": 90.3}
{"substituent": "acetyl", "molecule": "CC(=O)N1CCC(S)C1", "product": "CC(=O)N1[CH]CC(S)C1 + [H]", "bond_dissociation_enthalpy_kcal_per_mol": 90.9}
{"substituent": "formyl", "molecule": "O=CN1CCC(S)C1", "product": "O=CN1[CH]CC(S)C1 + [H]", "bond_dissociation_enthalpy_kcal_per_mol": 91.5}
{"substituent": "mercapto", "molecule": "SC1CCN(S)C1", "product": "SC1C[CH]N(S)C1 + [H]", "bond_dissociation_enthalpy_kcal_per_mol": 91.9}
{"substituent": "trifluoromethyl", "molecule": "FC(F)(F)N1CCC(S)C1", "product": "FC(F)(F)N1[CH]CC(S)C1 + [H]", "bond_dissociation_enthalpy_kcal_per_mol": 93.1}
{"substituent": "isopropyl", "molecule": "CC(C)N1CCC(S)C1", "product": "CC(C)N1[CH]CC(S)C1 + [H]", "bond_dissociation_enthalpy_kcal_per_mol": 91.1}
{"substituent": "methyl", "molecule": "CN1CCC(S)C1", "product": "CN1[CH]CC(S)C1 + [H]", "bond_dissociation_enthalpy_kcal_per_mol": 90.7}
{"substituent": "methylthio", "molecule": "CSN1CCC(S)C1", "product": "CSN1[CH]CC(S)C1 + [H]", "bond_dissociation_enthalpy_kcal_per_mol": 90.1}
{"substituent": "hydroxymethyl", "molecule": "OCN1CCC(S)C1", "product": "OCN1[CH]CC(S)C1 + [H]", "bond_dissociation_enthalpy_kcal_per_mol": 90.7}
{"substituent": "acetoxy", "molecule": "CC(=O)ON1CCC(S)C1", "product": "CC(=O)ON1[CH]CC(S)C1 + [H]", "bond_dissociation_enthalpy_kcal_per_mol": 92.5}
{"substituent": "hydroxy", "molecule": "ON1CCC(S)C1", "product": "ON1[CH]CC(S)C1 + [H]", "bond_dissociation_enthalpy_kcal_per_mol": 93.4}
{"substituent": "cyclopropyl", "molecule": "SC1CCN(C2CC2)C1", "product": "SC1C[CH]N(C2CC2)C1 + [H]", "bond_dissociation_enthalpy_kcal_per_mol": 91.0}
{"substituent": "methoxycarbonyl", "molecule": "COC(=O)N1CCC(S)C1", "product": "COC(=O)N1[CH]CC(S)C1 + [H]", "bond_dissociation_enthalpy_kcal_per_mol": 92.3}
{"substituent": "phenyl", "molecule": "SC1CCN(c2ccccc2)C1", "product": "SC1C[CH]N(c2ccccc2)C1 + [H]", "bond_dissociation_enthalpy_kcal_per_mol": 90.8}
{"substituent": "tert-butyl", "molecule": "CC(C)(C)N1CCC(S)C1", "product": "CC(C)(C)N1[CH]CC(S)C1 + [H]", "bond_dissociation_enthalpy_kcal_per_mol": 89.6}
{"substituent": "methylsulfonyl", "molecule": "CS(=O)(=O)N1CCC(S)C1", "product": "CS(=O)(=O)N1[CH]CC(S)C1 + [H]", "bond_dissociation_enthalpy_kcal_per_mol": 93.0}
{"substituent": "benzyl", "molecule": "SC1CCN(Cc2ccccc2)C1", "product": "SC1C[CH]N(Cc2ccccc2)C1 + [H]", "bond_dissociation_enthalpy_kcal_per_mol": 90.8}
{"substituent": "ethynyl", "molecule": "C#CN1CCC(S)C1", "product": "C#CN1[CH]CC(S)C1 + [H]", "bond_dissociation_enthalpy_kcal_per_mol": 92.4}
{"substituent": "carboxy", "molecule": "O=C(O)N1CCC(S)C1", "product": "O=C(O)N1[CH]CC(S)C1 + [H]", "bond_dissociation_enthalpy_kcal_per_mol": 92.6}
{"substituent": "methoxy", "molecule": "CON1CCC(S)C1", "product": "CON1[CH]CC(S)C1 + [H]", "bond_dissociation_enthalpy_kcal_per_mol": 93.5}
{"substituent": "cyano", "molecule": "N#CN1CCC(S)C1", "product": "N#CN1[CH]CC(S)C1 + [H]", "bond_dissociation_enthalpy_kcal_per_mol": 93.0}
{"substituent": "aminomethyl", "molecule": "NCN1CCC(S)C1", "product": "NCN1[CH]CC(S)C1 + [H]", "bond_dissociation_enthalpy_kcal_per_mol": 90.6}
{"substituent": "carbamoyl", "molecule": "NC(=O)N1CCC(S)C1", "product": "NC(=O)N1[CH]CC(S)C1 + [H]", "bond_dissociation_enthalpy_kcal_per_mol": 91.2}
{"substituent": "dimethylamino", "molecule": "CN(C)N1CCC(S)C1", "product": "CN(C)N1[CH]CC(S)C1 + [H]", "bond_dissociation_enthalpy_kcal_per_mol": 90.5}
{"substituent": "amino", "molecule": "NN1CCC(S)C1", "product": "NN1[CH]CC(S)C1 + [H]", "bond_dissociation_enthalpy_kcal_per_mol": 91.7}
{"substituent": "ethyl", "molecule": "CCN1CCC(S)C1", "product": "CCN1[CH]CC(S)C1 + [H]", "bond_dissociation_enthalpy_kcal_per_mol": 91.1}

**Imine formation with methylamine with CN**

{"substituent": "hydroxy", "molecule": "COCCC(=O)CO", "product": "CN=C(CO)CCOC + O", "reaction_enthalpy_kcal_per_mol": -0.4}
{"substituent": "4-methylphenyl", "molecule": "COCCC(=O)Cc1ccc(C)cc1", "product": "CN=C(CCOC)Cc1ccc(C)cc1 + O", "reaction_enthalpy_kcal_per_mol": -0.4}
{"substituent": "hydroxymethyl", "molecule": "COCCC(=O)CCO", "product": "CN=C(CCO)CCOC + O", "reaction_enthalpy_kcal_per_mol": -0.3}
{"substituent": "4-(trifluoromethyl)phenyl", "molecule": "COCCC(=O)Cc1ccc(C(F)(F)F)cc1", "product": "CN=C(CCOC)Cc1ccc(C(F)(F)F)cc1 + O", "reaction_enthalpy_kcal_per_mol": -0.6}
{"substituent": "oxiranyl", "molecule": "COCCC(=O)CC1CO1", "product": "CN=C(CCOC)CC1CO1 + O", "reaction_enthalpy_kcal_per_mol": 0.0}
{"substituent": "propynyl", "molecule": "CC#CCC(=O)CCOC", "product": "CC#CCC(CCOC)=NC + O", "reaction_enthalpy_kcal_per_mol": -0.2}
{"substituent": "methyl", "molecule": "CCC(=O)CCOC", "product": "CCC(CCOC)=NC + O", "reaction_enthalpy_kcal_per_mol": 1.3}
{"substituent": "H", "molecule": "COCCC(C)=O", "product": "CN=C(C)CCOC + O", "reaction_enthalpy_kcal_per_mol": -0.2}